## Calculated enthalpies of homolysis (gas phase, 298.15 K, ±3 kJ/mol)

### CC(C)(C)c1cc(C(F)(F)F)nc(C#N)n1

bond: radicals formed, enthalpy of homolysis (kJ/mol)
C-C: methyl radical ([CH3]) + C[C](C)c1cc(C(F)(F)F)nc(C#N)n1, 315
C-C: tert-butyl radical (C[C](C)C) + N#Cc1n[c]cc(C(F)(F)F)n1, 419
C-C: CC(C)(C)c1c[c]nc(C#N)n1 + F[C](F)F, 428
C-H: [CH2]C(C)(C)c1cc(C(F)(F)F)nc(C#N)n1 + hydrogen atom ([H]), 429
C-H: CC(C)(C)c1[c]c(C(F)(F)F)nc(C#N)n1 + hydrogen atom ([H]), 484
C-F: CC(C)(C)c1cc([C](F)F)nc(C#N)n1 + fluorine atom ([F]), 490
C-C: CC(C)(C)c1cc(C(F)(F)F)n[c]n1 + [C]#N, 520

### CC(C)(C)c1cc(C2CC2)nc(C(C)(C)C)n1

C-C: methyl radical ([CH3]) + C[C](C)c1cc(C2CC2)nc(C(C)(C)C)n1, 320
C-C: C[C](C)c1nc(C2CC2)cc(C(C)(C)C)n1 + methyl radical ([CH3]), 322
C-C: tert-butyl radical (C[C](C)C) + CC(C)(C)c1n[c]cc(C2CC2)n1, 402
C-C: CC(C)(C)c1cc(C2CC2)n[c]n1 + tert-butyl radical (C[C](C)C), 410
C-H: CC(C)(C)c1cc([C]2CC2)nc(C(C)(C)C)n1 + hydrogen atom ([H]), 428
C-H: [CH2]C(C)(C)c1cc(C2CC2)nc(C(C)(C)C)n1 + hydrogen atom ([H]), 428
C-H: [CH2]C(C)(C)c1nc(C2CC2)cc(C(C)(C)C)n1 + hydrogen atom ([H]), 429
C-H: CC(C)(C)c1cc(C2[CH]C2)nc(C(C)(C)C)n1 + hydrogen atom ([H]), 461
C-C: CC(C)(C)c1c[c]nc(C(C)(C)C)n1 + [CH]1CC1, 463
C-H: CC(C)(C)c1[c]c(C2CC2)nc(C(C)(C)C)n1 + hydrogen atom ([H]), 477